## Acidities (calculated, isolated molecules, 298.15 K, ±1.9 kJ/mol)

### N#CC(=O)CC(=O)S

ion formed: atom, deprotonation enthalpy (kJ/mol)
N#CC(=O)[CH-]C(=O)S: C, 1324.2
N#CC(=O)CC(=O)[S-]: S, 1333.3

### NC(=O)C(=O)CC=O

NC(=O)C(=O)[CH-]C=O: C, 1371.1
[NH-]C(=O)C(=O)CC=O: N, 1450.5

### NC(=O)CC(N)=O

[NH-]C(=O)CC(N)=O: N, 1455.0
NC(=O)[CH-]C(N)=O: C, 1457.9

### NCC(=O)CC(N)=O

NCC(=O)[CH-]C(N)=O: C, 1412.2
N[CH-]C(=O)CC(N)=O: C, 1458.7
[NH-]C(=O)CC(=O)CN: N, 1468.2

### O=C(CF)CC(=O)CF

O=C([CH-]C(=O)CF)CF: C, 1378.9
O=C([CH-]F)CC(=O)CF: C, 1464.5

### O=C(CO)CC(=O)CF

O=C([CH-]C(=O)CF)CO: C, 1375.3
O=C([CH-]F)CC(=O)CO: C, 1433.2
O=C([CH-]O)CC(=O)CF: C, 1453.1
O=C(C[O-])CC(=O)CF: O, 1486.2

### O=C(O)CC(=O)C1CC1

O=C(O)[CH-]C(=O)C1CC1: C, 1383.8
O=C([O-])CC(=O)C1CC1: O, 1410.7

### O=C(O)CC(=O)Cl

O=C(O)[CH-]C(=O)Cl: C, 1339.3
O=C([O-])CC(=O)Cl: O, 1378.1